Molecules in contact, calculated (isolated molecules, best geometry found, against the relaxed molecules far apart, ±0.1 kcal/mol):

pair: energy gained on contact (kcal/mol), closest contact
- C/N=C/C#N with ethylene (C=C): 2.6, N···H 2.96 Å
- ClCN1CC1 with trimethylamine (CN(C)C): 4.6, H···N 2.36 Å
- COCO with fluoroform (FC(F)F): 4.9, H···F 2.24 Å
- CC[C@@H](S)Br with water (O): 5.4, H···O 2.28 Å
- benzonitrile (N#Cc1ccccc1) with urea (NC(N)=O): 7.4, N···H 2.24 Å
- N#CCC(O)O with acetonitrile (CC#N): 8.8, H···N 2.05 Å